Geometry and vibrations of C#CCCC=S, C5H6S, calculated (isolated molecules, Å, at the energy minimum):

12
C#CCCC=S C5H6S
H -1.635 1.145 -0.278
C -0.881 -0.145 1.185
H 1.469 -1.058 0.104
H -1.184 -1.622 2.877
H 0.169 0.855 -1.917
C 0.085 0.142 -1.099
C -1.040 -0.935 2.080
C -0.669 0.785 0.077
H -0.485 -0.724 -1.445
S 2.836 0.220 -1.321
H -0.113 1.653 0.432
C 1.448 -0.317 -0.694

Vibrational wavenumbers, cm⁻¹: 52, 90, 176, 313, 338, 373, 543, 650, 658, 780, 822, 862, 996, 1026, 1065, 1160, 1192, 1240, 1334, 1352, 1418, 1480, 1487, 2176, 3038, 3054, 3098, 3103, 3120, 3463
Zero-point energy: 57.8 kcal/mol
Entropy at 298.15 K (vibrations below 60 cm^-1 counted as 60): 350.9 J/(mol K)
Rotational constants (GHz): 7.525, 1.307, 1.180